Computed geometry (gas phase, Å, at the energy minimum)

25
C9H10F3NO2
C -0.2278 0.3474 -1.0662
O -1.2480 2.2825 -1.5399
H -0.1129 -2.9860 1.4045
O -0.4478 0.2386 1.9493
H 2.2286 -2.6185 1.3501
H 2.1136 -1.1637 2.3245
C -0.6023 -0.9174 1.1476
C -2.6251 4.1217 -0.5291
C 0.1801 -2.0253 1.8293
C 1.6277 -0.8274 0.2338
C 0.3393 0.4097 -2.4818
H -3.2031 4.9160 -0.1310
C 0.1432 -0.8080 -0.1896
H -0.8731 0.9673 1.4868
F 1.0554 -0.6868 -2.7417
H -0.0717 -1.7193 -0.7555
H 1.9471 0.1866 0.4685
H -1.6593 -1.1569 1.0070
H 2.2674 -1.2074 -0.5581
F 1.1420 1.4583 -2.6367
C -1.9705 3.2244 -0.9846
C 1.6524 -1.7087 1.5051
H -0.0279 -2.0462 2.8963
N -1.0017 1.2453 -0.5949
F -0.6256 0.4738 -3.3937

Structure: C#CO/N=C(/[C@H]1CCC[C@H]1O)C(F)(F)F

25
C9H10F3NO2
H -0.8364 1.2122 3.3545
C -0.3973 -0.1746 0.6614
C -1.4340 1.8437 1.3541
C 1.3055 -0.9119 -3.5593
H 1.4109 0.6996 1.4389
F 0.4139 -3.3428 -0.7141
H -0.1549 1.6870 -0.3723
C 0.8698 -2.3762 0.0746
H -1.6597 0.6479 -1.6361
C -0.3693 1.5020 2.4159
H -1.2313 -0.7670 1.0496
H 0.2724 2.3541 2.6285
C 0.4603 0.3335 1.8300
H 1.4980 -0.1696 -5.6857
H 0.6796 -0.4404 2.5602
C 1.4059 -0.5173 -4.6887
H -2.4079 1.4368 1.6276
O -2.0351 0.9554 -0.8065
O 1.2325 -1.4068 -2.3483
F 2.2002 -2.4040 0.0558
H -1.5548 2.9118 1.1925
N 0.4838 -0.5279 -1.5113
F 0.4791 -2.6637 1.3188
C 0.3388 -1.0085 -0.3379
C -0.9698 1.1264 0.0978

Structure: C#CO/N=C(/[C@H]1CCC[C@@H]1O)C(F)(F)F

25
C9H10F3NO2
C 0.6416 1.3105 0.7644
C -0.2524 0.0536 0.8632
F 1.1605 -1.3627 2.9646
O -2.5904 0.3077 0.6133
F -0.5874 -2.4754 2.3736
C 2.0501 -1.6999 -3.4719
H -2.0047 2.0831 -1.1726
H -0.4619 1.4131 -1.7156
C -1.3968 0.2524 -0.1641
C -1.0914 1.5893 -0.8425
F 1.3706 -3.1664 1.8064
C 1.5395 -1.3165 -2.4553
H -0.7401 0.0457 1.8372
O 0.9509 -0.8227 -1.3934
H 0.2146 3.2335 -0.1945
H 2.5057 -2.0466 -4.3639
H -3.3323 0.4059 0.0130
H 1.4553 1.1387 0.0607
C -0.3089 2.3697 0.2100
N 1.1102 -1.7109 -0.2831
C 0.6266 -2.0877 1.9727
H -0.9833 2.7156 0.9943
H 1.0738 1.5677 1.7291
C 0.5082 -1.2288 0.7324
H -1.4579 -0.5690 -0.8777

Structure: C#CO/N=C(\[C@H]1CCC[C@@H]1O)C(F)(F)F

15
C5H8S2
C -1.0133 -0.8863 -0.9449
H 1.5621 -0.1054 -0.3573
H -2.6496 0.6569 1.9401
C -0.6871 -0.4979 -2.1766
C -1.1709 0.0661 0.1921
S -2.8343 -0.1462 0.8845
H -0.5651 -1.2142 -2.9756
H 2.5102 0.9670 2.3703
C 1.5135 0.1600 0.6922
H -0.5413 0.5478 -2.4137
H -1.1565 -1.9337 -0.7064
C 2.5564 0.7012 1.3237
H -1.0395 1.0923 -0.1449
H 3.4851 0.8688 0.7979
S 0.0302 -0.2765 1.5184

Structure: C=CS[C@H](S)C=C

30
C13H13NO2S
C -0.3575 -1.7372 0.6961
O -0.1086 3.3624 -3.8267
H 1.1692 4.4944 -1.6221
H 2.4442 4.4608 -2.8749
N -1.0638 -6.2437 3.5748
C 0.6928 -2.6464 0.8765
H -1.5151 3.1773 -1.5632
C 0.9783 0.1042 -0.2518
C 0.1616 1.7995 -1.6935
H 0.1654 2.5683 0.9397
H -0.4034 1.0042 -2.1891
H 1.9037 -0.2860 0.1464
C -1.7938 -3.1988 1.9956
H -1.1149 -0.0123 -0.3930
C -0.6114 3.0164 0.3360
C -0.9160 -5.2774 2.9533
H -2.7588 -3.4219 2.4265
H 1.6526 -2.4634 0.4145
C 0.5153 -3.8006 1.6194
H -1.2901 3.7053 0.8165
S 0.9819 2.6522 -3.1191
C -0.7418 2.7245 -0.9561
H -2.4282 -1.3581 1.1141
C 1.8792 3.8699 -2.1587
H 2.5511 3.3544 -1.4757
H 1.3310 -4.4962 1.7525
O 1.2150 1.2582 -0.9301
C -1.6029 -2.0428 1.2554
C -0.2050 -0.4864 -0.0503
C -0.7302 -4.0808 2.1871

Structure: C=C[C@H](O/C=C/c1ccc(C#N)cc1)[S@](C)=O

30
C13H13NO2S
C -1.6118 1.1924 -1.5906
C -0.3117 1.2001 1.7639
H 3.1893 -1.5156 0.2955
H -0.7025 1.6570 2.6629
H -1.6953 -1.5033 -2.7192
C 1.2593 0.0408 3.2452
O -3.9276 0.0907 -2.3794
H 2.6419 -1.0041 4.5106
S -2.9453 -0.0792 -1.2853
H -1.1276 1.3212 -5.0069
O -0.6285 1.0512 -0.5890
C 0.8445 0.3259 1.9365
C 3.0321 -1.3601 2.4287
C -0.9905 1.0513 -2.9273
C -1.9593 -1.5283 -1.6645
C 1.5615 -0.2462 0.8747
C 4.1488 -2.2239 2.6760
H -1.0776 -1.5367 -1.0249
H 0.7219 0.4792 4.0752
C -0.9836 1.5023 0.6462
C 2.6410 -1.0803 1.1183
H 1.2784 -0.0283 -0.1419
N 5.0515 -2.9221 2.8751
H -2.1562 2.1351 -1.4903
C -1.5777 1.4894 -4.0401
H -2.5238 2.0104 -4.0080
C 2.3361 -0.7914 3.4968
H -2.5847 -2.3911 -1.4518
H -0.0528 0.5112 -2.9588
H -1.8496 2.1527 0.6725

Structure: C=C[C@H](O/C=C\c1ccc(C#N)cc1)[S@](C)=O